Computed reaction enthalpies from bond strengths (gas phase, 298.15 K, bond dissociation enthalpies in kJ/mol, ±2 kJ/mol)

CSCNc1cccc(C(C)C)c1 + hydrogen chloride (Cl) -> CSCNc1ccc(Cl)c(C(C)C)c1 + hydrogen ([H][H]); broken C-H in CSCNc1cccc(C(C)C)c1 471.5, Cl-H in hydrogen chloride (Cl) 431.1; formed C-Cl in CSCNc1ccc(Cl)c(C(C)C)c1 402.5, H-H in hydrogen ([H][H]) 435.4; ΔH 902.6 - 837.9 = 64.7 kJ/mol